# Electron affinities of radicals (calculated, isolated molecules, 298.15 K, ±2 kJ/mol)

radical: anion | electron affinity (kJ/mol)
[NH]c1ccc(O)nn1: [NH-]c1ccc(O)nn1 | 204
Nc1ccc([O])nn1: Nc1ccc([O-])nn1 | 245
NCCCC[CH]C(N)=O: NCCCC[CH-]C(N)=O | 148
[NH]C(=O)CCCCCN: [NH-]C(=O)CCCCCN | 282
[CH2]C(=O)OC(N)(O)CS(C)(=O)=O: [CH2-]C(=O)OC(N)(O)CS(C)(=O)=O | 261
[CH2]S(=O)(=O)CC(N)(O)OC(C)=O: [CH2-]S(=O)(=O)CC(N)(O)OC(C)=O | 268
CS[CH]C(=O)ON=CC(C)=O: CS[CH-]C(=O)ON=CC(C)=O | 224
[CH2]C(=O)C=NOC(=O)CSC: [CH2-]C(=O)C=NOC(=O)CSC | 245
CCC1CCCC1C[NH]: CCC1CCCC1C[NH-] | 81
COc1cccc(S(=O)(=O)[N]CF)c1: COc1cccc(S(=O)(=O)[N-]CF)c1 | 352
[CH2]C(=O)Cc1cccc(C=CS(C)(=O)=O)c1: [CH2-]C(=O)Cc1cccc(C=CS(C)(=O)=O)c1 | 230
CC(=O)[CH]c1cccc(C=CS(C)(=O)=O)c1: CC(=O)[CH-]c1cccc(C=CS(C)(=O)=O)c1 | 243
[CH2]S(=O)(=O)C=Cc1cccc(CC(C)=O)c1: [CH2-]S(=O)(=O)C=Cc1cccc(CC(C)=O)c1 | 247
[CH2]C(=O)Oc1ccncc1C(=O)OC: [CH2-]C(=O)Oc1ccncc1C(=O)OC | 251